Conformers, computed (isolated molecules, atoms numbered as in the SMILES, hydrogens last, ±0.4 kJ/mol):

**CO[C@@H]1CCC[C@H](CN)N1**

conformer	shape	ΔE (kJ/mol)
1	C1-O2-C3-C4 -167°; C6-C7-C8-N9 176°; C7-C8-N9-H24 47°; O2 on C3 equatorial; C8 on C7 equatorial	0.0
2	C1-O2-C3-C4 -173°; C6-C7-C8-N9 178°; C7-C8-N9-H24 164°; O2 on C3 equatorial; C8 on C7 equatorial	2.2
3	C1-O2-C3-C4 -168°; C6-C7-C8-N9 60°; C7-C8-N9-H24 -75°; O2 on C3 equatorial; C8 on C7 equatorial	4.7
4	C1-O2-C3-C4 -168°; C6-C7-C8-N9 -68°; C7-C8-N9-H24 55°; O2 on C3 equatorial; C8 on C7 equatorial	5.2
5	C1-O2-C3-C4 56°; C6-C7-C8-N9 66°; C7-C8-N9-H24 -171°; O2 on C3 equatorial; C8 on C7 equatorial	9.2

**CO[C@@H]1CCC[C@@H](Cc2ccccc2)N1**

conformer	shape	ΔE (kJ/mol)
1	C1-O2-C3-C4 -178°; C6-C7-C8-C9 -179°; C7-C8-C9-C10 -103°; O2 on C3 axial; C8 on C7 equatorial	0.0
2	C1-O2-C3-C4 -176°; C6-C7-C8-C9 -64°; C7-C8-C9-C10 104°; O2 on C3 axial; C8 on C7 equatorial	7.3
3	C1-O2-C3-C4 -76°; C6-C7-C8-C9 -179°; C7-C8-C9-C10 76°; O2 on C3 axial; C8 on C7 equatorial	7.7
4	C1-O2-C3-C4 -73°; C6-C7-C8-C9 -64°; C7-C8-C9-C10 -74°; O2 on C3 axial; C8 on C7 equatorial	10.8

**CO[C@@H]1CCC[C@@H](Cl)N1**

conformer	shape	ΔE (kJ/mol)
1	C1-O2-C3-C4 54°; O2 on C3 equatorial; Cl8 on C7 axial	0.0
2	C1-O2-C3-C4 -80°; O2 on C3 equatorial; Cl8 on C7 axial	0.0
3	C1-O2-C3-C4 -73°; O2 on C3 axial; Cl8 on C7 equatorial	9.2
4	C1-O2-C3-C4 -173°	11.1
5	C1-O2-C3-C4 -172°; O2 on C3 axial; Cl8 on C7 equatorial	13.7

**CO[C@@H]1CCC[C@H](Cl)N1**

conformer	shape	ΔE (kJ/mol)
1	C1-O2-C3-C4 -176°; O2 on C3 axial; Cl8 on C7 axial	0.0
2	C1-O2-C3-C4 -168°; O2 on C3 equatorial; Cl8 on C7 equatorial	17.3
3	C1-O2-C3-C4 56°; O2 on C3 equatorial; Cl8 on C7 equatorial	21.3
4	C1-O2-C3-C4 -78°; O2 on C3 equatorial; Cl8 on C7 equatorial	24.7

**CO[C@@H]1CCC[C@@H](F)N1**

conformer	shape	ΔE (kJ/mol)
1	C1-O2-C3-C4 56°; O2 on C3 equatorial; F8 on C7 axial	0.0
2	C1-O2-C3-C4 -78°; O2 on C3 equatorial; F8 on C7 axial	0.9
3	C1-O2-C3-C4 -166°; O2 on C3 equatorial; F8 on C7 axial	13.8
4	C1-O2-C3-C4 -73°	17.5
5	C1-O2-C3-C4 -166°	24.1

**CO[C@@H]1CCC[C@H](F)N1**

conformer	shape	ΔE (kJ/mol)
1	C1-O2-C3-C4 -180°; O2 on C3 axial; F8 on C7 axial	0.0
2	C1-O2-C3-C4 50°; O2 on C3 axial; F8 on C7 axial	15.1
3	C1-O2-C3-C4 57°; O2 on C3 equatorial; F8 on C7 equatorial	23.2
4	C1-O2-C3-C4 -77°; O2 on C3 equatorial; F8 on C7 equatorial	26.6